Proton affinities (calculated, isolated molecules, 298.15 K, from a machine-learned potential, ±2 kJ/mol)

C=Cc1cncc(F)c1:

ion formed	atom	proton affinity (kJ/mol)
C=Cc1c[nH+]cc(F)c1	N	913.1

CC(=O)c1cc(C(C)=O)c(F)o1:

ion formed	atom	proton affinity (kJ/mol)
CC(=O)c1cc(C(C)=[OH+])oc1F	O	852.1
CC(=O)c1cc(C(C)=[OH+])c(F)o1	O	838.9

CN(C)C1CCN(F)CC1:

ion formed	atom	proton affinity (kJ/mol)
C[NH+](C)C1CCN(F)CC1	N	957.2

CC(=O)NCOOC(C)=O:

ion formed	atom	proton affinity (kJ/mol)
CC(=O)OOCNC(C)=[OH+]	O	905.0

CC(CN(C)C)S(C)(=O)=O:

ion formed	atom	proton affinity (kJ/mol)
CC(C[NH+](C)C)S(C)(=O)=O	N	976.8

CC(c1nccnn1)c1cc(N(C=O)B(O)O)[nH]c1[N+](=O)[O-]:

ion formed	atom	proton affinity (kJ/mol)
CC(c1nccn[nH+]1)c1cc(N(C=O)B(O)O)[nH]c1[N+](=O)[O-]	N	921.8
CC(c1nncc[nH+]1)c1cc(N(C=O)B(O)O)[nH]c1[N+](=O)[O-]	N	906.6
CC(c1ncc[nH+]n1)c1cc(N(C=O)B(O)O)[nH]c1[N+](=O)[O-]	N	901.2
CC(c1nccnn1)c1cc(N(C=[OH+])B(O)O)[nH]c1[N+](=O)[O-]	O	851.0

NCN1CCN(N)CC1:

ion formed	atom	proton affinity (kJ/mol)
NC[NH+]1CCN(N)CC1	N	972.4
NCN1CC[NH+](N)CC1	N	957.8
NN1CCN(C[NH3+])CC1	N	922.5

C#CC1CCCCC1CN:

ion formed	atom	proton affinity (kJ/mol)
C#CC1CCCCC1C[NH3+]	N	952.0

COC1CC1NO:

ion formed	atom	proton affinity (kJ/mol)
COC1CC1[NH2+]O	N	900.5
C[OH+]C1CC1NO	O	829.2

COC1(C)CSCN1:

ion formed	atom	proton affinity (kJ/mol)
COC1(C)CSC[NH2+]1	N	915.2
COC1(C)C[SH+]CN1	S	872.0

C=COC(S)C=C:

ion formed	atom	proton affinity (kJ/mol)
C=COC([SH2+])C=C	S	801.8